**Enthalpies of homolysis (calculated, gas phase, 298.15 K, from a machine-learned potential, ±0.02 eV)**

CN(C)CC(C)(C)Br

| bond | radicals formed | enthalpy of homolysis (eV) |
| --- | --- | --- |
| C-N | [CH3] + C[N]CC(C)(C)Br | 3.302 |
| C-N | C[N]C + [CH2]C(C)(C)Br | 3.300 |
| C-C | [CH2]N(C)C + C[C](C)Br | 3.404 |
| C-C | C[C](Br)CN(C)C + [CH3] | 3.770 |
| C-Br | C[C](C)CN(C)C + [Br] | 3.004 |
| C-H | [CH2]N(C)CC(C)(C)Br + [H] | 3.977 |
| C-H | CN(C)[CH]C(C)(C)Br + [H] | 4.193 |
| C-H | [CH2]C(C)(Br)CN(C)C + [H] | 4.356 |

CN(C)CC(C)(C)C

| bond | radicals formed | enthalpy of homolysis (eV) |
| --- | --- | --- |
| C-N | [CH3] + C[N]CC(C)(C)C | 3.274 |
| C-N | C[N]C + [CH2]C(C)(C)C | 3.387 |
| C-C | [CH2]N(C)C + C[C](C)C | 3.329 |
| C-C | C[C](C)CN(C)C + [CH3] | 3.689 |
| C-H | [CH2]N(C)CC(C)(C)C + [H] | 3.953 |
| C-H | CN(C)[CH]C(C)(C)C + [H] | 4.077 |
| C-H | [CH2]C(C)(C)CN(C)C + [H] | 4.440 |

CN(C)CC(C)(C)C(=O)O

| bond | radicals formed | enthalpy of homolysis (eV) |
| --- | --- | --- |
| C-N | [CH3] + C[N]CC(C)(C)C(=O)O | 3.358 |
| C-N | C[N]C + [CH2]C(C)(C)C(=O)O | 3.485 |
| C-C | [CH2]N(C)C + C[C](C)C(=O)O | 3.094 |
| C-C | C[C](CN(C)C)C(=O)O + [CH3] | 3.441 |
| C-C | C[C](C)CN(C)C + O=[C]O | 3.875 |
| C-O | CN(C)CC(C)(C)[C]=O + [OH] | 4.751 |
| C-H | [CH2]N(C)CC(C)(C)C(=O)O + [H] | 4.085 |
| C-H | CN(C)[CH]C(C)(C)C(=O)O + [H] | 4.083 |
| C-H | [CH2]C(C)(CN(C)C)C(=O)O + [H] | 4.411 |
| O-H | CN(C)CC(C)(C)C([O])=O + [H] | 4.566 |

CN(C)CC(C)(C)C(N)=O

| bond | radicals formed | enthalpy of homolysis (eV) |
| --- | --- | --- |
| C-N | [CH3] + C[N]CC(C)(C)C(N)=O | 3.304 |
| C-N | C[N]C + [CH2]C(C)(C)C(N)=O | 3.456 |
| C-C | [CH2]N(C)C + C[C](C)C(N)=O | 3.168 |
| C-C | C[C](CN(C)C)C(N)=O + [CH3] | 3.419 |
| C-C | C[C](C)CN(C)C + N[C]=O | 3.644 |
| C-N | CN(C)CC(C)(C)[C]=O + [NH2] | 4.293 |
| C-H | [CH2]N(C)CC(C)(C)C(N)=O + [H] | 4.015 |
| C-H | CN(C)[CH]C(C)(C)C(N)=O + [H] | 4.021 |
| C-H | [CH2]C(C)(CN(C)C)C(N)=O + [H] | 4.410 |
| N-H | CN(C)CC(C)(C)C([NH])=O + [H] | 4.887 |

CN(C)CC(C)(C)CO

| bond | radicals formed | enthalpy of homolysis (eV) |
| --- | --- | --- |
| C-N | [CH3] + C[N]CC(C)(C)CO | 3.307 |
| C-N | C[N]C + [CH2]C(C)(C)CO | 3.491 |
| C-C | [CH2]N(C)C + C[C](C)CO | 3.475 |
| C-C | C[C](CO)CN(C)C + [CH3] | 3.737 |
| C-C | C[C](C)CN(C)C + [CH2]O | 3.681 |
| C-O | [CH2]C(C)(C)CN(C)C + [OH] | 4.251 |
| C-H | [CH2]N(C)CC(C)(C)CO + [H] | 4.048 |
| C-H | CN(C)[CH]C(C)(C)CO + [H] | 4.113 |
| C-H | [CH2]C(C)(CO)CN(C)C + [H] | 4.375 |
| C-H | CN(C)CC(C)(C)[CH]O + [H] | 4.055 |
| O-H | CN(C)CC(C)(C)C[O] + [H] | 4.603 |

CN(C)CC(C)(C)Cc1ccccc1

| bond | radicals formed | enthalpy of homolysis (eV) |
| --- | --- | --- |
| C-N | [CH3] + C[N]CC(C)(C)Cc1ccccc1 | 3.272 |
| C-N | C[N]C + [CH2]C(C)(C)Cc1ccccc1 | 3.379 |
| C-C | [CH2]N(C)C + C[C](C)Cc1ccccc1 | 3.317 |
| C-C | C[C](Cc1ccccc1)CN(C)C + [CH3] | 3.626 |
| C-C | C[C](C)CN(C)C + [CH2]c1ccccc1 | 3.149 |
| C-C | [CH2]C(C)(C)CN(C)C + [c]1ccccc1 | 4.485 |
| C-H | [CH2]N(C)CC(C)(C)Cc1ccccc1 + [H] | 3.952 |
| C-H | CN(C)[CH]C(C)(C)Cc1ccccc1 + [H] | 4.028 |
| C-H | [CH2]C(C)(Cc1ccccc1)CN(C)C + [H] | 4.359 |
| C-H | CN(C)CC(C)(C)[CH]c1ccccc1 + [H] | 3.925 |
| C-H | CN(C)CC(C)(C)Cc1[c]cccc1 + [H] | 4.867 |
| C-H | CN(C)CC(C)(C)Cc1c[c]ccc1 + [H] | 4.867 |
| C-H | CN(C)CC(C)(C)Cc1cc[c]cc1 + [H] | 4.889 |

CN(C)CC(C)(C)N

| bond | radicals formed | enthalpy of homolysis (eV) |
| --- | --- | --- |
| C-N | [CH3] + C[N]CC(C)(C)N | 3.288 |
| C-N | C[N]C + [CH2]C(C)(C)N | 3.410 |
| C-C | [CH2]N(C)C + C[C](C)N | 3.164 |
| C-C | C[C](N)CN(C)C + [CH3] | 3.437 |
| C-N | C[C](C)CN(C)C + [NH2] | 3.671 |
| C-H | [CH2]N(C)CC(C)(C)N + [H] | 3.999 |
| C-H | CN(C)[CH]C(C)(C)N + [H] | 4.030 |
| C-H | [CH2]C(C)(N)CN(C)C + [H] | 4.412 |
| N-H | CN(C)CC(C)(C)[NH] + [H] | 4.369 |

CN(C)CC(C)(C)S(C)(=O)=O

| bond | radicals formed | enthalpy of homolysis (eV) |
| --- | --- | --- |
| C-N | [CH3] + C[N]CC(C)(C)S(C)(=O)=O | 3.314 |
| C-N | C[N]C + [CH2]C(C)(C)S(C)(=O)=O | 3.390 |
| C-C | [CH2]N(C)C + C[C](C)S(C)(=O)=O | 3.401 |
| C-C | C[C](CN(C)C)S(C)(=O)=O + [CH3] | 3.785 |
| C-S | C[C](C)CN(C)C + C[S](=O)=O | 3.020 |
| C-S | CN(C)CC(C)(C)[S](=O)=O + [CH3] | 3.018 |
| C-H | [CH2]N(C)CC(C)(C)S(C)(=O)=O + [H] | 3.988 |
| C-H | CN(C)[CH]C(C)(C)S(C)(=O)=O + [H] | 3.996 |
| C-H | [CH2]C(C)(CN(C)C)S(C)(=O)=O + [H] | 4.386 |
| C-H | [CH2]S(=O)(=O)C(C)(C)CN(C)C + [H] | 4.495 |